**Enthalpies of isomers (computed, gas phase, 298.15 K)**

C17H25N3O3 (±1.4 kJ/mol):

isomer: enthalpy above the lowest of these (kJ/mol)
CC(C)[C@@H]1NC[C@@H]2NC[C@@H]([N+](=O)[O-])CC[C@]21Oc1ccccc1: 16
CC(C)[C@@H]1NC[C@@H]2NC[C@H]([N+](=O)[O-])CC[C@@]21Oc1ccccc1: 6
CC(C)[C@@H]1NC[C@@H]2NC[C@H]([N+](=O)[O-])CC[C@]21Oc1ccccc1: 16
CC(C)[C@@H]1NC[C@H]2NC[C@@H]([N+](=O)[O-])CC[C@@]21Oc1ccccc1: 0

C3H6N2O3Si (±1.7 kJ/mol):

O=C1N[C@@H]([N+](=O)[O-])[C@H]1[SiH3]: 152
O=C1N[C@@H]([SiH3])[C@H]1[N+](=O)[O-]: 187
N#CCCO[SiH2][N+](=O)[O-]: 0
O=C(C[SiH3])/N=C\[N+](=O)[O-]: 184

C11H10N2 (±1 kJ/mol):

C#CC/N=C/C=C\c1ccncc1: 12
C#CC/N=C\C=C/c1ccncc1: 25
C#CC/N=C\C=C\c1ccncc1: 12
C#CC/N=C/C=C/c1ccncc1: 0

C11H16 (±0.9 kJ/mol):

C(=C\[C@@H]1C[C@H]1C1CC1)/C1CC1: 0
C(=C/[C@@H]1C[C@@H]1C1CC1)/C1CC1: 3
C(=C/[C@@H]1C[C@H]1C1CC1)/C1CC1: 4
C(=C\[C@@H]1C[C@@H]1C1CC1)/C1CC1: 3

C10H9ClO2 (±1 kJ/mol):

O=C(O)C/C=C/c1cccc(Cl)c1: 0
O=C(O)C/C=C\c1cccc(Cl)c1: 6

C14H11N (±1 kJ/mol):

N#Cc1ccc([C@@H]2[C@@H]3C=CC=C[C@@H]32)cc1: 7
N#Cc1ccc([C@H]2[C@@H]3C=CC=C[C@@H]32)cc1: 0

C5H8N2S (±0.8 kJ/mol):

CS/C=N/CCC#N: 0
CS/C=N\CCC#N: 7

C6H11FO3S (±2 kJ/mol):

CC(=O)O[C@@H](CF)C[S@](C)=O: 0
CC(=O)O[C@@H](CCF)[S@@](C)=O: 4